Computed positions (Å), a relaxed molecule. Atoms in no particular order

22
C5H13NO2Si
C 0.42 1.05 1.91
H -0.07 1.31 -1.59
O -1.78 -0.18 -0.29
C -2.53 0.29 -1.41
Si 1.94 0.02 -0.17
C 0.66 -1.35 1.83
H -0.41 -1.51 1.64
H 0.78 1.99 1.49
H -3.47 -0.22 -1.58
H -1.32 -1.48 -1.90
H 0.83 -1.40 2.90
H 1.21 -2.17 1.36
N 1.10 -0.07 1.30
H 0.03 0.36 -3.08
C -1.28 -0.43 -1.61
H -2.55 1.36 -1.53
O 1.12 -0.41 -1.54
C -0.03 0.29 -1.99
H 2.35 1.43 -0.30
H 3.05 -0.94 -0.17
H 0.61 1.07 2.98
H -0.66 0.99 1.75

SMILES: CN(C)[SiH2]OC[C@@H]1CO1